**Computed dissociation curves (gas phase, molecules kept rigid in the shapes that they have in contact, zero with the same shapes far apart, machine-learned potential, ±0.004 eV)**

[SiH3]C[P@@H]CCl and acetamide (CC(N)=O), P···O:

{"distance_angstrom": 2.88, "interaction_energy_ev": -0.254}
{"distance_angstrom": 3.08, "interaction_energy_ev": -0.333}
{"distance_angstrom": 3.28, "interaction_energy_ev": -0.353}
{"distance_angstrom": 3.48, "interaction_energy_ev": -0.340}
{"distance_angstrom": 3.68, "interaction_energy_ev": -0.309}
{"distance_angstrom": 3.98, "interaction_energy_ev": -0.252}
{"distance_angstrom": 4.28, "interaction_energy_ev": -0.197}
{"distance_angstrom": 4.78, "interaction_energy_ev": -0.126}
{"distance_angstrom": 5.28, "interaction_energy_ev": -0.080}
{"distance_angstrom": 6.28, "interaction_energy_ev": -0.033}
{"distance_angstrom": 7.28, "interaction_energy_ev": -0.015}
{"distance_angstrom": 9.28, "interaction_energy_ev": -0.004}

pyridinium (c1cc[nH+]cc1) and fluoroform (FC(F)F), H···F:

{"distance_angstrom": 1.55, "interaction_energy_ev": -0.169}
{"distance_angstrom": 1.75, "interaction_energy_ev": -0.326}
{"distance_angstrom": 1.95, "interaction_energy_ev": -0.358}
{"distance_angstrom": 2.15, "interaction_energy_ev": -0.342}
{"distance_angstrom": 2.35, "interaction_energy_ev": -0.310}
{"distance_angstrom": 2.65, "interaction_energy_ev": -0.259}
{"distance_angstrom": 2.95, "interaction_energy_ev": -0.216}
{"distance_angstrom": 3.45, "interaction_energy_ev": -0.165}
{"distance_angstrom": 3.95, "interaction_energy_ev": -0.131}
{"distance_angstrom": 4.95, "interaction_energy_ev": -0.089}
{"distance_angstrom": 5.95, "interaction_energy_ev": -0.065}
{"distance_angstrom": 7.95, "interaction_energy_ev": -0.040}

N/C=C/CCl and formamide (NC=O), H···O:

{"distance_angstrom": 1.60, "interaction_energy_ev": -0.268}
{"distance_angstrom": 1.80, "interaction_energy_ev": -0.441}
{"distance_angstrom": 2.00, "interaction_energy_ev": -0.479}
{"distance_angstrom": 2.20, "interaction_energy_ev": -0.457}
{"distance_angstrom": 2.40, "interaction_energy_ev": -0.411}
{"distance_angstrom": 2.70, "interaction_energy_ev": -0.334}
{"distance_angstrom": 3.00, "interaction_energy_ev": -0.265}
{"distance_angstrom": 3.50, "interaction_energy_ev": -0.179}
{"distance_angstrom": 4.00, "interaction_energy_ev": -0.123}
{"distance_angstrom": 5.00, "interaction_energy_ev": -0.063}
{"distance_angstrom": 6.00, "interaction_energy_ev": -0.036}
{"distance_angstrom": 8.00, "interaction_energy_ev": -0.015}

C#C/C=C(/C)O and methylamine (CN), H···N:

{"distance_angstrom": 1.48, "interaction_energy_ev": -0.108}
{"distance_angstrom": 1.68, "interaction_energy_ev": -0.344}
{"distance_angstrom": 1.88, "interaction_energy_ev": -0.395}
{"distance_angstrom": 2.08, "interaction_energy_ev": -0.369}
{"distance_angstrom": 2.28, "interaction_energy_ev": -0.316}
{"distance_angstrom": 2.58, "interaction_energy_ev": -0.232}
{"distance_angstrom": 2.88, "interaction_energy_ev": -0.163}
{"distance_angstrom": 3.38, "interaction_energy_ev": -0.090}
{"distance_angstrom": 3.88, "interaction_energy_ev": -0.051}
{"distance_angstrom": 4.88, "interaction_energy_ev": -0.019}
{"distance_angstrom": 5.88, "interaction_energy_ev": -0.008}
{"distance_angstrom": 7.88, "interaction_energy_ev": -0.003}

CCCC(=O)Br and ethanol (CCO), Br···O:

{"distance_angstrom": 3.09, "interaction_energy_ev": -0.178}
{"distance_angstrom": 3.29, "interaction_energy_ev": -0.245}
{"distance_angstrom": 3.49, "interaction_energy_ev": -0.262}
{"distance_angstrom": 3.69, "interaction_energy_ev": -0.252}
{"distance_angstrom": 3.89, "interaction_energy_ev": -0.230}
{"distance_angstrom": 4.19, "interaction_energy_ev": -0.190}
{"distance_angstrom": 4.49, "interaction_energy_ev": -0.154}
{"distance_angstrom": 4.99, "interaction_energy_ev": -0.106}
{"distance_angstrom": 5.49, "interaction_energy_ev": -0.073}
{"distance_angstrom": 6.49, "interaction_energy_ev": -0.035}
{"distance_angstrom": 7.49, "interaction_energy_ev": -0.018}
{"distance_angstrom": 9.49, "interaction_energy_ev": -0.007}

C=COCC=O and benzonitrile (N#Cc1ccccc1), C···C:

{"distance_angstrom": 2.89, "interaction_energy_ev": -0.110}
{"distance_angstrom": 3.09, "interaction_energy_ev": -0.210}
{"distance_angstrom": 3.29, "interaction_energy_ev": -0.233}
{"distance_angstrom": 3.49, "interaction_energy_ev": -0.220}
{"distance_angstrom": 3.69, "interaction_energy_ev": -0.194}
{"distance_angstrom": 3.99, "interaction_energy_ev": -0.152}
{"distance_angstrom": 4.29, "interaction_energy_ev": -0.116}
{"distance_angstrom": 4.79, "interaction_energy_ev": -0.074}
{"distance_angstrom": 5.29, "interaction_energy_ev": -0.048}
{"distance_angstrom": 6.29, "interaction_energy_ev": -0.025}
{"distance_angstrom": 7.29, "interaction_energy_ev": -0.015}
{"distance_angstrom": 9.29, "interaction_energy_ev": -0.007}